Geometry of C=C/C=C/CC1CC1, C8H12, calculated (gas phase, Å, at the energy minimum)

20
C=C/C=C/CC1CC1 C8H12
C 4.000 1.178 -0.211
C 2.901 0.509 -0.579
C 1.555 0.881 -0.176
C 0.458 0.197 -0.528
C -0.932 0.546 -0.101
C -1.570 -0.561 0.704
C -3.063 -0.697 0.724
C -2.223 -1.705 -0.016
H 3.934 2.055 0.420
H 4.983 0.866 -0.530
H 2.995 -0.367 -1.211
H 1.455 1.765 0.446
H 0.569 -0.692 -1.142
H -0.917 1.473 0.476
H -1.554 0.728 -0.984
H -1.051 -0.810 1.620
H -3.633 0.006 0.135
H -3.536 -1.010 1.643
H -2.133 -2.695 0.403
H -2.238 -1.667 -1.095

Rotational constants (GHz): 8.578, 0.702, 0.682